Reaction thermochemistry (computed, isolated molecules, 298.15 K, from a machine-learned potential, ±3 kJ/mol):

| reaction | type | heat of reaction (kJ/mol) | Gibbs energy of reaction (kJ/mol) |
| --- | --- | --- | --- |
| CC(C)N1CC(Cc2ccccc2)CC1=O + ClCl -> CC(C)(Cl)N1CC(Cc2ccccc2)CC1=O + Cl | chlorination of a saturated carbon | -126.5 | -121.3 |
| CC(C)N1CC(Cc2ccccc2)CC1=O + ClCl -> CC(C)N1CC(Cc2ccccc2Cl)CC1=O + Cl | chlorination of the aromatic ring | -123.6 | -120.4 |
| CC(C)N1CC(Cc2ccccc2)CC1=O + C -> CC1CC(=O)N(C(C)C)C1 + Cc1ccccc1 | exchange of groups with methane | 16.1 | 1.3 |
| CC(C)N1CC(Cc2ccccc2)CC1=O + O[N+](=O)[O-] -> CC(C)N1CC(Cc2cccc([N+](=O)[O-])c2)CC1=O + O | nitration of the aromatic ring with nitric acid | -125.2 | -118.6 |
| CC(C)N1CC(Cl)CC1=O + C -> CC + CCN1CC(Cl)CC1=O | exchange of groups with methane | 21.8 | 16.4 |
| CC(C)N1CC(Cl)CC1=O + ClCl -> CC(C)N1CC(Cl)(Cl)CC1=O + Cl | chlorination of a saturated carbon | -112.8 | -109.5 |
| CC(C)N1CC(Cl)CC1=O -> CC(C)N1CC=CC1=O + Cl | loss of hydrogen chloride | 49.6 | 4.9 |
| CC(C)N1CC(Cl)CC1=O + O -> CC(C)N1CC(O)CC1=O + Cl | exchange of chlorine for hydroxyl | 17.6 | 19.8 |
| CC(C)N1CC(F)CC1=O + ClCl -> CC(C)N1C(=O)CC(F)C1Cl + Cl | chlorination of a saturated carbon | -135.2 | -130.9 |
| CC(C)N1CC(F)CC1=O + ClCl -> CC(C)(Cl)N1CC(F)CC1=O + Cl | chlorination of a saturated carbon | -126.3 | -120.8 |
| CC(C)N1CC(F)CC1=O + C -> CC + CCN1CC(F)CC1=O | exchange of groups with methane | 21.5 | 15.9 |
| CC(C)N1CC(N)CC1=O + ClCl -> CC(C)N1CC(N)C(Cl)C1=O + Cl | chlorination of a saturated carbon | -119.6 | -116.3 |
| CC(C)N1CC(N)CC1=O + ClCl -> CC(C)(Cl)N1CC(N)CC1=O + Cl | chlorination of a saturated carbon | -126.8 | -121.5 |
| CC(C)N1CC(N)CC1=O + C -> CC + CCN1CC(N)CC1=O | exchange of groups with methane | 21.2 | 15.9 |
| CC(C)N1CC(O)CC1=O -> CC(C)N1CC(=O)CC1=O + [H][H] | loss of hydrogen from the alcohol | 63.4 | 24.9 |
| CC(C)N1CC(O)CC1=O + ClCl -> CC(C)N1CC(O)C(Cl)C1=O + Cl | chlorination of a saturated carbon | -116.5 | -112.8 |
| CC(C)N1CC(O)CC1=O + C -> CC + CCN1CC(O)CC1=O | exchange of groups with methane | 21.1 | 15.8 |
| CC(C)N1CC(O)CC1=O + ClCl -> CC(C)(Cl)N1CC(O)CC1=O + Cl | chlorination of a saturated carbon | -126.1 | -121.0 |
| CC(C)N1CC(S)CC1=O + C -> CC + CCN1CC(S)CC1=O | exchange of groups with methane | 21.6 | 16.1 |
| CC(C)N1CC(S)CC1=O + ClCl -> CC(C)(Cl)N1CC(S)CC1=O + Cl | chlorination of a saturated carbon | -125.9 | -120.4 |
| CC(C)N1CC(S)CC1=O + ClCl -> CC(C)N1C(=O)CC(S)C1Cl + Cl | chlorination of a saturated carbon | -140.5 | -136.3 |
| CC(C)N1CC([N+](=O)[O-])CC1=O + C -> CC + CCN1CC([N+](=O)[O-])CC1=O | exchange of groups with methane | 21.8 | 15.7 |
| CC(C)N1CC([N+](=O)[O-])CC1=O + ClCl -> CC(C)(Cl)N1CC([N+](=O)[O-])CC1=O + Cl | chlorination of a saturated carbon | -126.5 | -120.7 |
| CC(C)N1CC([N+](=O)[O-])CC1=O + ClCl -> CC(C)N1C(=O)CC([N+](=O)[O-])C1Cl + Cl | chlorination of a saturated carbon | -132.2 | -127.8 |
| CC(C)N1CC([N+](=O)[O-])CC1=O + 3 [H][H] -> CC(C)N1CC(N)CC1=O + 2 O | reduction of the nitro group with hydrogen | -440.5 | -426.3 |
| CC(C)N1CC(c2ccccc2)CC1=O + ClCl -> CC(C)N1CC(c2cccc(Cl)c2)CC1=O + Cl | chlorination of the aromatic ring | -123.0 | -120.0 |
| CC(C)N1CC(c2ccccc2)CC1=O + ClCl -> CC(C)N1CC(Cl)(c2ccccc2)CC1=O + Cl | chlorination of a saturated carbon | -124.5 | -120.9 |
| CC(C)N1CC(c2ccccc2)CC1=O + O[N+](=O)[O-] -> CC(C)N1CC(c2ccccc2[N+](=O)[O-])CC1=O + O | nitration of the aromatic ring with nitric acid | -119.6 | -110.3 |
| CC(C)N1CC(c2ccccc2)CC1=O + O[N+](=O)[O-] -> CC(C)N1CC(c2ccc([N+](=O)[O-])cc2)CC1=O + O | nitration of the aromatic ring with nitric acid | -128.5 | -121.2 |